**Enthalpies of isomers, computed (isolated molecules, 298.15 K, machine-learned potential, ±0.19 kcal/mol)**

C5H10ClNO

isomer: ΔH relative to the lowest isomer listed (kcal/mol)
- CC/N=C(\CCl)OC: 0.0
- CC/N=C(/CCl)OC: 3.7

C7H12O3

- O=C1CC[C@H](O)C[C@H]1CO: 0.0
- O=C1CC[C@H](O)C[C@@H]1CO: 0.7